# Geometry, computed (gas phase, Å, at the energy minimum)

37
C13H23N
H 1.952 2.620 -1.056
H -1.330 0.277 1.578
C 0.209 -0.065 0.156
H 2.562 1.904 0.435
H -0.423 1.720 -1.956
H -0.300 3.179 -0.998
C -1.958 1.901 -0.469
C 0.494 -0.785 -1.187
C 0.489 1.440 -0.008
H -2.632 -1.805 1.168
H 1.415 -2.384 2.481
H -2.658 2.369 -1.164
H 2.151 -0.544 0.980
H 1.045 -2.741 0.813
C -0.686 -2.266 1.990
H 0.352 1.898 0.979
C -2.265 0.417 -0.315
H -3.269 0.277 0.091
H 3.336 0.864 -1.671
N 2.523 0.566 -1.150
H -1.450 -2.299 -0.030
C 0.786 -2.079 1.643
C 1.943 1.708 -0.443
H 1.101 0.619 -2.734
C 1.566 -0.085 -2.030
H -2.094 2.394 0.498
H -0.418 -0.870 -1.780
C -1.256 -0.248 0.613
C 1.106 -0.631 1.275
C -0.526 2.111 -0.941
H 0.961 -0.006 2.164
H -0.907 -1.731 2.919
H 2.099 -0.821 -2.631
H -2.258 -0.067 -1.296
H 0.821 -1.803 -0.982
C -1.580 -1.714 0.886
H -0.903 -3.320 2.173
SMILES: C1CC[C@]23CCNC[C@H]2CCC[C@H]3C1